Calculated geometry (gas phase, Å, at the energy minimum)

16
C5H7NO3
N -0.6274 1.7679 -2.6164
H 1.7179 -0.2102 -0.7325
C -0.0240 0.4390 -0.7194
C -1.0606 1.2537 -1.4473
H 0.0362 -0.8052 3.1670
O -2.1762 1.4124 -0.9921
C -0.3092 -0.1464 0.4655
C 0.7029 -0.9334 1.1484
H 1.1829 -2.1311 2.8448
O 1.8334 -1.0770 0.6685
H -1.2642 2.3145 -3.1645
C 0.3385 -1.5727 2.4547
H -1.2966 -0.0155 0.8774
H 0.3058 1.5890 -2.9362
O 1.1555 0.3502 -1.3301
H -0.5151 -2.2353 2.3123
SMILES: CC(=O)/C=C(\O)C(N)=O

31
C11H18O2
H 3.3915 -0.8989 0.3493
C -1.2577 -0.4353 0.3011
H 1.1019 0.8618 -0.6118
O -1.0136 0.8826 -1.7341
C 1.0797 0.2990 1.4529
H -2.2475 -0.5913 0.7401
H 0.5077 -1.0087 -1.9103
C -0.3590 -0.1482 1.5009
C 0.0182 1.2416 1.9416
H 0.3189 -2.7391 -1.8304
H 2.5233 1.3479 0.2830
H -0.5774 -0.8342 2.3103
H -0.0312 1.4756 2.9944
H 1.7011 -0.1381 2.2269
H -1.6485 3.2999 -1.1246
C 1.6678 -1.9706 -0.3453
C -0.9200 -1.7240 -0.4606
O -2.3198 1.6339 -0.0806
H 1.3835 -2.2466 0.6729
C 0.4071 -1.8418 -1.2152
H -0.2504 2.0589 1.2876
C -2.5768 2.7829 -0.8939
H 2.2804 -2.7928 -0.7191
C -1.4767 0.7397 -0.6295
C 2.5392 -0.7180 -0.3114
C 1.8037 0.5354 0.1558
H 2.9499 -0.5402 -1.3084
H -3.0570 2.4889 -1.8233
H -1.7289 -1.8924 -1.1756
H -0.9773 -2.5425 0.2632
H -3.2323 3.4144 -0.3060
SMILES: COC(=O)[C@H]1CCCCC[C@H]2C[C@H]21

31
C11H18O2
C 0.4217 -0.4256 2.1366
H -1.8265 -1.7226 0.2363
C -0.9460 -2.0656 -0.2907
H -0.4655 -1.7701 4.2075
H 2.3947 0.4560 0.6635
C 1.4718 0.9382 0.3372
H -0.0186 -1.7787 -2.2693
H -1.6835 -0.5131 4.5649
C -1.3294 -0.0665 -1.9202
C 0.2905 -1.2156 -0.1760
H -1.8812 0.3558 -1.0768
H -2.0886 -0.4561 -2.6031
C -0.4915 -1.2344 -1.4604
H 1.2341 -1.7471 -0.1843
O -0.7331 -0.2612 2.8065
H 2.4213 1.9360 -1.2768
H 1.7985 0.3665 -1.7128
H 0.0607 -0.1606 4.7229
H 0.6257 2.7883 -2.3539
C 1.5653 1.2719 -1.1492
H 0.0698 0.6016 -3.4116
H -0.8262 -3.1375 -0.3307
H 1.3798 1.8655 0.9092
O 1.4124 -0.8958 2.6372
H -0.6421 0.5437 0.5963
C 0.3137 1.9377 -1.7459
C 0.3052 0.0168 0.6973
H -0.3008 2.3565 -0.9426
H -1.2804 1.6804 -3.1457
C -0.6950 -0.7085 4.1660
C -0.5571 1.0438 -2.6312
SMILES: COC(=O)[C@H]1CCCCC[C@@H]2C[C@@H]21